# Reaction energies (calculated, isolated molecules, 298.15 K, from a machine-learned potential, ±3 kJ/mol)

reaction	type	ΔH (kJ/mol)
N#Cc1cc2ccc(C3CC3)cc2o1 + O[N+](=O)[O-] -> N#Cc1cc2ccc(C3CC3)c([N+](=O)[O-])c2o1 + O	nitration of the aromatic ring with nitric acid	-91.7
N#Cc1cc2ccc(C3CC3)cc2o1 + ClCl -> N#Cc1cc2c(Cl)cc(C3CC3)cc2o1 + Cl	chlorination of the aromatic ring	-121.8
N#Cc1cc2ccc(C3CC3)cc2o1 + ClCl -> N#Cc1cc2ccc(C3(Cl)CC3)cc2o1 + Cl	chlorination of a saturated carbon	-116.3
N#Cc1cc2ccc(C3CC3)cc2o1 + O -> NC(=O)c1cc2ccc(C3CC3)cc2o1	addition of water to the C≡N bond	-93.4
N#Cc1cc2ccc(C=O)cc2o1 + CO -> COC(O)c1ccc2cc(C#N)oc2c1	addition of methanol to the carbonyl group	-37.8
N#Cc1cc2ccc(C=O)cc2o1 + NO -> N#Cc1cc2ccc(C=NO)cc2o1 + O	oxime formation	-45.9
N#Cc1cc2ccc(C=O)cc2o1 + O -> NC(=O)c1cc2ccc(C=O)cc2o1	addition of water to the C≡N bond	-97.9
N#Cc1cc2ccc(C=O)cc2o1 + O[N+](=O)[O-] -> N#Cc1cc2ccc(C=O)c([N+](=O)[O-])c2o1 + O	nitration of the aromatic ring with nitric acid	-78.5
N#Cc1cc2ccc(CO)cc2o1 + O -> NC(=O)c1cc2ccc(CO)cc2o1	addition of water to the C≡N bond	-94.3
N#Cc1cc2ccc(CO)cc2o1 + ClCl -> N#Cc1cc2c(Cl)cc(CO)cc2o1 + Cl	chlorination of the aromatic ring	-120.7
N#Cc1cc2ccc(CO)cc2o1 + C -> C#N + Cc1cc2ccc(CO)cc2o1	exchange of groups with methane	10.5
N#Cc1cc2ccc(CO)cc2o1 -> N#Cc1cc2ccc(C=O)cc2o1 + [H][H]	loss of hydrogen from the alcohol	60.4
N#Cc1cc2ccc(Cc3ccccc3)cc2o1 + ClCl -> N#Cc1cc2c(Cl)cc(Cc3ccccc3)cc2o1 + Cl	chlorination of the aromatic ring	-121.4
N#Cc1cc2ccc(Cc3ccccc3)cc2o1 + O[N+](=O)[O-] -> N#Cc1cc2cc([N+](=O)[O-])c(Cc3ccccc3)cc2o1 + O	nitration of the aromatic ring with nitric acid	-111.6
N#Cc1cc2ccc(Cc3ccccc3)cc2o1 + ClCl -> N#Cc1cc2ccc(C(Cl)c3ccccc3)cc2o1 + Cl	chlorination of a saturated carbon	-115.5
N#Cc1cc2ccc(Cc3ccccc3)cc2o1 + O[N+](=O)[O-] -> N#Cc1oc2cc(Cc3ccccc3)ccc2c1[N+](=O)[O-] + O	nitration of the aromatic ring with nitric acid	-95.8
N#Cc1cc2ccc(N)cc2o1 + O[N+](=O)[O-] -> N#Cc1cc2c([N+](=O)[O-])cc(N)cc2o1 + O	nitration of the aromatic ring with nitric acid	-121.7
N#Cc1cc2ccc(N)cc2o1 + ClCl -> N#Cc1cc2cc(Cl)c(N)cc2o1 + Cl	chlorination of the aromatic ring	-122.4
N#Cc1cc2ccc(N)cc2o1 + ClCl -> N#Cc1oc2cc(N)ccc2c1Cl + Cl	chlorination of the aromatic ring	-108.1
N#Cc1cc2ccc(N)cc2o1 + C -> C#N + Cc1cc2ccc(N)cc2o1	exchange of groups with methane	16.5
N#Cc1cc2ccc(S)cc2o1 + C -> C#N + Cc1cc2ccc(S)cc2o1	exchange of groups with methane	10.8
N#Cc1cc2ccc(S)cc2o1 + O[N+](=O)[O-] -> N#Cc1cc2cc([N+](=O)[O-])c(S)cc2o1 + O	nitration of the aromatic ring with nitric acid	-105.9
N#Cc1cc2ccc(S)cc2o1 + ClCl -> N#Cc1cc2c(Cl)cc(S)cc2o1 + Cl	chlorination of the aromatic ring	-119.4
N#Cc1cc2ccc(S)cc2o1 + ClCl -> N#Cc1oc2cc(S)ccc2c1Cl + Cl	chlorination of the aromatic ring	-106.6
N#Cc1ccc2cc(C#N)oc2c1 + ClCl -> N#Cc1cc2cc(Cl)c(C#N)cc2o1 + Cl	chlorination of the aromatic ring	-108.8
N#Cc1ccc2cc(C#N)oc2c1 + C -> C#N + Cc1ccc2cc(C#N)oc2c1	exchange of groups with methane	29.9
N#Cc1ccc2cc(C#N)oc2c1 + O[N+](=O)[O-] -> N#Cc1cc([N+](=O)[O-])c2cc(C#N)oc2c1 + O	nitration of the aromatic ring with nitric acid	-109.7
N#Cc1ccc2cc(C#N)oc2c1 + O -> N#Cc1cc2ccc(C(N)=O)cc2o1	addition of water to the C≡N bond	-77.3
N#Cc1ccc2cc(C(=O)O)oc2c1 + O -> NC(=O)c1ccc2cc(C(=O)O)oc2c1	addition of water to the C≡N bond	-75.6
N#Cc1ccc2cc(C(=O)O)oc2c1 + CO -> COC(=O)c1cc2ccc(C#N)cc2o1 + O	esterification with methanol	-22.9
N#Cc1ccc2cc(C(=O)O)oc2c1 + C -> Cc1cc2ccc(C#N)cc2o1 + O=CO	exchange of groups with methane	13.0
N#Cc1ccc2cc(C(=O)O)oc2c1 -> N#Cc1ccc2ccoc2c1 + O=C=O	loss of carbon dioxide	-29.0
N#Cc1ccc2cc(C(F)(F)F)oc2c1 + O -> NC(=O)c1ccc2cc(C(F)(F)F)oc2c1	addition of water to the C≡N bond	-76.2
N#Cc1ccc2cc(C(F)(F)F)oc2c1 + ClCl -> N#Cc1ccc2c(Cl)c(C(F)(F)F)oc2c1 + Cl	chlorination of the aromatic ring	-95.8
N#Cc1ccc2cc(C(F)(F)F)oc2c1 + O[N+](=O)[O-] -> N#Cc1cc([N+](=O)[O-])c2cc(C(F)(F)F)oc2c1 + O	nitration of the aromatic ring with nitric acid	-111.0
N#Cc1ccc2cc(C(F)(F)F)oc2c1 + ClCl -> N#Cc1ccc2cc(C(F)(F)F)oc2c1Cl + Cl	chlorination of the aromatic ring	-105.6
N#Cc1ccc2cc(CO)oc2c1 + ClCl -> N#Cc1ccc2cc(C(O)Cl)oc2c1 + Cl	chlorination of a saturated carbon	-129.0
N#Cc1ccc2cc(CO)oc2c1 + ClCl -> N#Cc1ccc2cc(CO)oc2c1Cl + Cl	chlorination of the aromatic ring	-108.3
N#Cc1ccc2cc(CO)oc2c1 + C -> CO + Cc1cc2ccc(C#N)cc2o1	exchange of groups with methane	10.9
N#Cc1ccc2cc(CO)oc2c1 + O -> NC(=O)c1ccc2cc(CO)oc2c1	addition of water to the C≡N bond	-74.2
N#Cc1ccc2cc(Cc3ccccc3)oc2c1 + O -> NC(=O)c1ccc2cc(Cc3ccccc3)oc2c1	addition of water to the C≡N bond	-72.6
N#Cc1ccc2cc(Cc3ccccc3)oc2c1 + C -> C#N + Cc1ccc2cc(Cc3ccccc3)oc2c1	exchange of groups with methane	41.1
N#Cc1ccc2cc(Cc3ccccc3)oc2c1 + ClCl -> N#Cc1ccc2cc(C(Cl)c3ccccc3)oc2c1 + Cl	chlorination of a saturated carbon	-107.9
N#Cc1ccc2cc(Cc3ccccc3)oc2c1 + O[N+](=O)[O-] -> N#Cc1ccc2cc(Cc3ccc([N+](=O)[O-])cc3)oc2c1 + O	nitration of the aromatic ring with nitric acid	-124.6
N#Cc1ccc2cc(Cl)oc2c1 + O[N+](=O)[O-] -> N#Cc1ccc2cc(Cl)oc2c1[N+](=O)[O-] + O	nitration of the aromatic ring with nitric acid	-72.7
N#Cc1ccc2cc(Cl)oc2c1 + O[N+](=O)[O-] -> N#Cc1cc([N+](=O)[O-])c2cc(Cl)oc2c1 + O	nitration of the aromatic ring with nitric acid	-114.8
N#Cc1ccc2cc(Cl)oc2c1 + C -> C#N + Cc1ccc2cc(Cl)oc2c1	exchange of groups with methane	36.3
N#Cc1ccc2cc(Cl)oc2c1 + ClCl -> N#Cc1ccc2cc(Cl)oc2c1Cl + Cl	chlorination of the aromatic ring	-106.5